## Reaction energies, calculated (gas phase, 298.15 K, ±3 kJ/mol)

reaction: type | reaction enthalpy (kJ/mol)
Nc1ccc(C(Cl)C(N=O)c2ccco2)cc1 + Cl = Nc1ccc(CC(N=O)c2ccco2)cc1 + ClCl: reverse of the chlorination of a saturated carbon | 119
Nc1ccc(CC(N=O)c2ccco2)cc1Cl + Cl = Nc1ccc(CC(N=O)c2ccco2)cc1 + ClCl: reverse of the chlorination of the aromatic ring | 128
Nc1ccc(CC(N=O)c2ccc([N+](=O)[O-])o2)cc1 + O = Nc1ccc(CC(N=O)c2ccco2)cc1 + O[N+](=O)[O-]: reverse of the nitration of the aromatic ring with nitric acid | 108
CCc1ccc(N)cc1 + O=NCc1ccco1 = Nc1ccc(CC(N=O)c2ccco2)cc1 + C: reverse of the exchange of groups with methane | -27
Nc1ccc(CC(N=O)c2ccco2)c([N+](=O)[O-])c1 + O = Nc1ccc(CC(N=O)c2ccco2)cc1 + O[N+](=O)[O-]: reverse of the nitration of the aromatic ring with nitric acid | 120
Cc1ccco1 + Nc1ccc(CCN=O)cc1 = Nc1ccc(CC(N=O)c2ccco2)cc1 + C: reverse of the exchange of groups with methane | -14
Nc1ccc(CC(N=O)c2cc(Cl)co2)cc1 + Cl = Nc1ccc(CC(N=O)c2ccco2)cc1 + ClCl: reverse of the chlorination of the aromatic ring | 108
Nc1ccc(CC(Cl)(N=O)c2ccco2)cc1 + Cl = Nc1ccc(CC(N=O)c2ccco2)cc1 + ClCl: reverse of the chlorination of a saturated carbon | 117
N#CC(O)CC(CCO)N=O = O=CCC(CCO)N=O + C#N: reverse of the addition of hydrogen cyanide to the carbonyl group | 48
O=NC(CCO)CC(=O)O + O = O=CCC(CCO)N=O + OO: reverse of the oxidation of the C(=O)-H group with hydrogen peroxide | 367
CN=CCC(CCO)N=O + O = O=CCC(CCO)N=O + CN: reverse of the imine formation with methylamine | 11
O=NC(CCO)CC(O)O = O=CCC(CCO)N=O + O: reverse of the hydration of the carbonyl group | 21
C=CC(CC=O)N=O + O = O=CCC(CCO)N=O: reverse of the loss of water | -52
O=CCC(N=O)C(Cl)CO + Cl = O=CCC(CCO)N=O + ClCl: reverse of the chlorination of a saturated carbon | 129
O=CCC(Cl)(CCO)N=O + Cl = O=CCC(CCO)N=O + ClCl: reverse of the chlorination of a saturated carbon | 113
COC(O)CC(CCO)N=O = O=CCC(CCO)N=O + CO: reverse of the addition of methanol to the carbonyl group | 47